Relaxed molecules, calculated positions (Å). Atoms in the order of the SMILES, hydrogens last

29
C9H16O3S
C -0.392 0.167 3.459
S 0.084 0.846 1.863
O -0.643 2.129 1.714
C -0.814 -0.393 0.857
C -2.316 -0.094 0.886
O -2.605 0.656 -0.295
C -1.585 0.590 -1.180
O -1.613 1.175 -2.222
C -0.518 -0.358 -0.649
C 0.909 -0.164 -1.200
C 1.866 -1.072 -0.426
C 1.389 1.288 -1.137
C 0.909 -0.611 -2.665
H -1.474 0.092 3.533
H 0.083 -0.803 3.599
H -0.022 0.872 4.199
H -0.572 -1.360 1.296
H -2.616 0.523 1.729
H -2.899 -1.014 0.868
H -0.849 -1.341 -1.012
H 1.529 -2.110 -0.454
H 1.970 -0.767 0.615
H 2.857 -1.033 -0.880
H 1.480 1.660 -0.119
H 0.715 1.943 -1.685
H 2.376 1.351 -1.600
H 1.913 -0.509 -3.079
H 0.224 -0.008 -3.258
H 0.616 -1.659 -2.751

Bonds of each atom but hydrogen, with their lengths:
C1: S2 1.799, H14 1.087, H15 1.089, H16 1.087
S2: C1 1.799, O3 1.482, C4 1.831
O3: S2 1.482
C4: S2 1.831, C5 1.532, C9 1.535, H17 1.089
C5: C4 1.532, O6 1.429, H18 1.087, H19 1.089
O6: C5 1.429, C7 1.352
C7: O6 1.352, O8 1.195, C9 1.523
O8: C7 1.195
C9: C4 1.535, C7 1.523, C10 1.542, H20 1.099
C10: C9 1.542, C11 1.530, C12 1.531, C13 1.532
C11: C10 1.530, H21 1.092, H22 1.090, H23 1.091
C12: C10 1.531, H24 1.088, H25 1.088, H26 1.092
C13: C10 1.532, H27 1.091, H28 1.088, H29 1.092

Double bonds: S2=O3, C7=O8

SMILES: C[S@](=O)[C@H]1COC(=O)[C@H]1C(C)(C)C

---

12
C3H6BrNO
C 0.231 1.933 -0.444
O 0.650 0.567 -0.488
C -0.162 -0.297 0.148
N -1.213 0.075 0.740
C 0.434 -1.674 -0.009
Br -0.603 -3.055 0.847
H 0.990 2.484 -0.989
H 0.165 2.276 0.585
H -0.742 2.043 -0.915
H -1.682 -0.724 1.154
H 0.503 -1.928 -1.061
H 1.426 -1.699 0.430

Bonds of each atom but hydrogen, with their lengths:
C1: O2 1.429, H7 1.085, H8 1.087, H9 1.087
O2: C1 1.429, C3 1.345
C3: O2 1.345, N4 1.262, C5 1.509
N4: C3 1.262, H10 1.015
C5: C3 1.509, Br6 1.928, H11 1.084, H12 1.085
Br6: C5 1.928

Double bond: C3=N4

SMILES: COC(=N)CBr